**Heats of reaction, computed (isolated molecules, 298.15 K, ±0.8 kcal/mol)**

reaction                                                                             heat of reaction (kcal/mol)
Cc1cc(F)on1 + O[N+](=O)[O-] → Cc1noc(F)c1[N+](=O)[O-] + O                            -22.2
CC(C)COC(=O)c1cccc(S(C)(=O)=O)c1 + ClCl → CC(C)(Cl)COC(=O)c1cccc(S(C)(=O)=O)c1 + Cl  -32.3